Conformers (calculated, isolated molecules, atoms numbered as in the SMILES, hydrogens last, machine-learned potential, ±0.4 kJ/mol)

**CSc1ccccc1/C=C/[C@H](C)Oc1ccncc1C(C)(C)C**

conformer: shape | ΔE (kJ/mol)
1: C1-S2-C3-C4 -111°; C7-C8-C9-C10 24°; C9-C10-C11-C12 105°; C10-C11-O13-C14 -73°; C11-O13-C14-C15 -8° | 0.0
2: C1-S2-C3-C4 -9°; C7-C8-C9-C10 -37°; C9-C10-C11-C12 -114°; C10-C11-O13-C14 -73°; C11-O13-C14-C15 -7° | 7.1
3: C1-S2-C3-C4 113°; C7-C8-C9-C10 -35°; C9-C10-C11-C12 -128°; C10-C11-O13-C14 -152°; C11-O13-C14-C15 -7° | 12.2
4: C1-S2-C3-C4 -111°; C7-C8-C9-C10 31°; C9-C10-C11-C12 -7°; C10-C11-O13-C14 -156°; C11-O13-C14-C15 1° | 14.8
5: C1-S2-C3-C4 -97°; C7-C8-C9-C10 -20°; C9-C10-C11-C12 -7°; C10-C11-O13-C14 -157°; C11-O13-C14-C15 3° | 19.6

**CSc1ccccc1/C=C/c1sccc1SCN**

1: C1-S2-C3-C4 -112°; C7-C8-C9-C10 26°; C9-C10-C11-S12 11°; C14-C15-S16-C17 -103°; C15-S16-C17-N18 62° | 0.0
2: C1-S2-C3-C4 104°; C7-C8-C9-C10 19°; C9-C10-C11-S12 -178°; C14-C15-S16-C17 87°; C15-S16-C17-N18 67° | 4.9
3: C1-S2-C3-C4 -115°; C7-C8-C9-C10 25°; C9-C10-C11-S12 177°; C14-C15-S16-C17 -103°; C15-S16-C17-N18 64° | 7.2
4: C1-S2-C3-C4 113°; C7-C8-C9-C10 -28°; C9-C10-C11-S12 4°; C14-C15-S16-C17 -92°; C15-S16-C17-N18 -70° | 9.7
5: C1-S2-C3-C4 -113°; C7-C8-C9-C10 28°; C9-C10-C11-S12 -8°; C14-C15-S16-C17 -49°; C15-S16-C17-N18 77° | 12.1

**CSc1ccccc1CCc1nc(N)sc1C#N**

1: C1-S2-C3-C4 -21°; C7-C8-C9-C10 100°; C8-C9-C10-C11 -53°; C9-C10-C11-N12 -73°; N12-C13-N14-H30 -18° | 0.0
2: C1-S2-C3-C4 20°; C7-C8-C9-C10 -100°; C8-C9-C10-C11 53°; C9-C10-C11-N12 71°; N12-C13-N14-H30 -17° | 0.2
3: C1-S2-C3-C4 -95°; C7-C8-C9-C10 -97°; C8-C9-C10-C11 58°; C9-C10-C11-N12 71°; N12-C13-N14-H30 -155° | 10.6
4: C1-S2-C3-C4 -67°; C7-C8-C9-C10 99°; C8-C9-C10-C11 172°; C9-C10-C11-N12 67°; N12-C13-N14-H30 155° | 11.8

**CSc1ccccc1CO[C@H]1CC[C@H]2CC[C@@H]21**

1: C1-S2-C3-C4 -93°; C7-C8-C9-O10 101°; C8-C9-O10-C11 172°; C9-O10-C11-C12 179° | 0.0
2: C1-S2-C3-C4 112°; C7-C8-C9-O10 42°; C8-C9-O10-C11 77°; C9-O10-C11-C12 171° | 0.0
3: C1-S2-C3-C4 99°; C7-C8-C9-O10 -108°; C8-C9-O10-C11 68°; C9-O10-C11-C12 160° | 1.3
4: C1-S2-C3-C4 92°; C7-C8-C9-O10 -103°; C8-C9-O10-C11 -173°; C9-O10-C11-C12 179° | 1.9
5: C1-S2-C3-C4 95°; C7-C8-C9-O10 -107°; C8-C9-O10-C11 64°; C9-O10-C11-C12 71° | 4.4

**CSc1ccccc1CO[C@H]1CC[C@@H]2CC[C@@H]21**

1: C1-S2-C3-C4 -95°; C7-C8-C9-O10 95°; C8-C9-O10-C11 174°; C9-O10-C11-C12 164° | 0.0
2: C1-S2-C3-C4 97°; C7-C8-C9-O10 -103°; C8-C9-O10-C11 68°; C9-O10-C11-C12 152° | 3.8
3: C1-S2-C3-C4 -111°; C7-C8-C9-O10 -38°; C8-C9-O10-C11 -72°; C9-O10-C11-C12 167° | 5.0
4: C1-S2-C3-C4 98°; C7-C8-C9-O10 -103°; C8-C9-O10-C11 67°; C9-O10-C11-C12 74° | 5.4
5: C1-S2-C3-C4 -90°; C7-C8-C9-O10 2°; C8-C9-O10-C11 175°; C9-O10-C11-C12 166° | 5.7

**CSc1ccccc1CSc1ccc[nH]1**

1: C1-S2-C3-C4 -88°; C7-C8-C9-S10 56°; C8-C9-S10-C11 61°; C9-S10-C11-C12 109° | 0.0
2: C1-S2-C3-C4 77°; C7-C8-C9-S10 -97°; C8-C9-S10-C11 63°; C9-S10-C11-C12 -92° | 2.8
3: C1-S2-C3-C4 56°; C7-C8-C9-S10 -67°; C8-C9-S10-C11 -57°; C9-S10-C11-C12 93° | 3.3
4: C1-S2-C3-C4 75°; C7-C8-C9-S10 -100°; C8-C9-S10-C11 -147°; C9-S10-C11-C12 -113° | 4.9